Deprotonation enthalpies (computed, gas phase, 298.15 K, ±1.8 kJ/mol)

**CC(=O)OC=CCCl**

ion formed: atom; deprotonation enthalpy (kJ/mol)
[CH2-]C(=O)OC=CCCl: C; 1491.6

**NCC=CCCl**

[NH-]CC=CCCl: N; 1622.0

**OCCC=CCCl**

[O-]CCC=CCCl: O; 1535.7

**COC(=O)C=CCO**

COC(=O)C=CC[O-]: O; 1527.2

**COCC=CCO**

COCC=CC[O-]: O; 1550.9

**N#CCC=CCO**

N#C[CH-]C=CCO: C; 1461.7
N#CCC=CC[O-]: O; 1510.7

**NC(=O)C=CCO**

[NH-]C(=O)C=CCO: N; 1457.0

**OCC=CCO**

[O-]CC=CCO: O; 1491.7